Bonds broken and formed, computed (isolated molecules, 298.15 K, bond dissociation enthalpies in kJ/mol, ±2 kJ/mol)

CC(C)c1csc(C#N)n1 + chlorine, ClCl → hydrogen chloride, Cl + CC(CCl)c1csc(C#N)n1: ΔH -120 kJ/mol
  broken: H-C in CC(C)c1csc(C#N)n1 427, Cl-Cl in chlorine, ClCl 242
  formed: H-Cl in hydrogen chloride, Cl 431, C-Cl in CC(CCl)c1csc(C#N)n1 358

CC(=O)Nc1cccc(NC(=O)CC(C)C)c1 + hydrogen sulfide, S → CC(C)S + CC(=O)Nc1cccc(NC(C)=O)c1: ΔH 17 kJ/mol
  broken: C-C in CC(=O)Nc1cccc(NC(=O)CC(C)C)c1 354, S-H in hydrogen sulfide, S 380
  formed: C-S in CC(C)S 308, C-H in CC(=O)Nc1cccc(NC(C)=O)c1 409

N#CCN1CC1 + bromine, BrBr → BrN1CC1 + N#CCBr: ΔH 53 kJ/mol
  broken: N-C in N#CCN1CC1 295, Br-Br in bromine, BrBr 192
  formed: N-Br in BrN1CC1 191, C-Br in N#CCBr 243